Vibrations of C#C[C@H]1Cc2ncncc2O1, C8H6N2O (computed, isolated molecules, harmonic)

Harmonic vibrations (cm^-1): 44, 118, 209, 216, 280, 392, 423, 441, 541, 561, 596, 636, 656, 684, 743, 752, 809, 850, 886, 921, 964, 978, 1018, 1047, 1115, 1180, 1185, 1218, 1258, 1305, 1310, 1347, 1366, 1438, 1481, 1495, 1624, 1635, 2180, 3073, 3122, 3145, 3197, 3205, 3462
Zero-point energy: 329.6 kJ/mol
Entropy at 298.15 K (vibrations below 60 cm^-1 counted as 60): 380.5 J/(mol K)
Rotational constants (GHz): 2.572, 0.834, 0.759